Bonds broken and formed, calculated (gas phase, 298.15 K, bond dissociation enthalpies in kJ/mol, ±2 kJ/mol)

C=CCC1CCN1 + hydrogen peroxide, OO -> OC1CCN1 + allyl alcohol, C=CCO
Broken: C-C in C=CCC1CCN1 305.0, O-O in hydrogen peroxide, OO 209.5
Formed: C-O in OC1CCN1 417.0, C-O in allyl alcohol, C=CCO 331.2
ΔH = 514.5 - 748.2 = -233.7 kJ/mol

CC(C#N)=CF + hydrogen, [H][H] -> methane, C + N#CC=CF
Broken: C-C in CC(C#N)=CF 425.5, H-H in hydrogen, [H][H] 435.4
Formed: C-H in methane, C 438.0, C-H in N#CC=CF 460.5
ΔH = 860.9 - 898.5 = -37.6 kJ/mol

COC(=O)C(C)O + hydrogen peroxide, OO -> COC(=O)C(C)OO + water, O
Broken: O-H in COC(=O)C(C)O 461.0, O-O in hydrogen peroxide, OO 209.5
Formed: O-O in COC(=O)C(C)OO 202.8, H-O in water, O 496.4
ΔH = 670.5 - 699.2 = -28.7 kJ/mol